**Effects of one substituent (computed, isolated molecules, 298.15 K, from a machine-learned potential, ±0.02 eV)**

Deprotonation enthalpy

substituent: molecule; product; deprotonation enthalpy (eV)
bromo: Brc1ccc2c(C3CC3)c[nH]c2c1; Brc1ccc2c(C3CC3)c[n-]c2c1; 14.864
phenyl: c1ccc(-c2ccc3c(C4CC4)c[nH]c3c2)cc1; c1ccc(-c2ccc3c(C4CC4)c[n-]c3c2)cc1; 14.976
fluoro: Fc1ccc2c(C3CC3)c[nH]c2c1; Fc1ccc2c(C3CC3)c[n-]c2c1; 14.992
tert-butyl: CC(C)(C)c1ccc2c(C3CC3)c[nH]c2c1; CC(C)(C)c1ccc2c(C3CC3)c[n-]c2c1; 15.136
isopropyl: CC(C)c1ccc2c(C3CC3)c[nH]c2c1; CC(C)c1ccc2c(C3CC3)c[n-]c2c1; 15.140
H: c1ccc2c(C3CC3)c[nH]c2c1; c1ccc2c(C3CC3)c[n-]c2c1; 15.143
methoxy: COc1ccc2c(C3CC3)c[nH]c2c1; COc1ccc2c(C3CC3)c[n-]c2c1; 15.154
methyl: Cc1ccc2c(C3CC3)c[nH]c2c1; Cc1ccc2c(C3CC3)c[n-]c2c1; 15.175

Loss of hydrogen from the alcohol

substituent: molecule; product; reaction enthalpy (eV)
tert-butyl: CC(=O)CC(O)CC(C)(C)C; CC(=O)CC(=O)CC(C)(C)C + [H][H]; 0.684
H: CC(=O)CC(C)O; CC(=O)CC(C)=O + [H][H]; 0.736
acetyl: CC(=O)CC(O)CC(C)=O; CC(=O)CC(=O)CC(C)=O + [H][H]; 0.776
vinyl: C=CCC(O)CC(C)=O; C=CCC(=O)CC(C)=O + [H][H]; 0.779
mercapto: CC(=O)CC(O)CS; CC(=O)CC(=O)CS + [H][H]; 0.810
cyano: CC(=O)CC(O)CC#N; CC(=O)CC(=O)CC#N + [H][H]; 0.846

Proton affinity

substituent: molecule; product; proton affinity (eV)
H: C#CCCCCN; C#CCCCC[NH3+]; 9.786
hydroxy: C#CCCC(O)CN; C#CCCC(O)C[NH3+]; 9.814
phenoxy: C#CCCC(CN)Oc1ccccc1; C#CCCC(C[NH3+])Oc1ccccc1; 9.879
chloromethyl: C#CCCC(CN)CCl; C#CCCC(C[NH3+])CCl; 9.881
isopropyl: C#CCCC(CN)C(C)C; C#CCCC(C[NH3+])C(C)C; 9.885
isopropenyl: C#CCCC(CN)C(=C)C; C#CCCC(C[NH3+])C(=C)C; 9.900
propynyl: C#CCCC(C#CC)CN; C#CCCC(C#CC)C[NH3+]; 9.968
2-hydroxyethyl: C#CCCC(CN)CCO; C#CCCC(C[NH3+])CCO; 10.267